Computed geometry (isolated molecules, Å, at the energy minimum):

27
C9H14F3N
H -2.344 2.592 -0.087
H -0.659 -0.123 1.976
C 1.432 -1.318 -1.819
H 0.954 0.367 2.486
H 0.108 0.885 -1.656
H 0.751 -2.105 2.125
H 1.530 1.125 0.263
H -0.006 2.942 -0.050
C -0.200 0.305 -0.784
H -2.231 0.678 -1.479
C -1.701 0.538 -0.539
C 0.380 -0.037 1.650
H -0.625 -1.573 -1.725
C -1.789 1.779 0.378
F 1.760 -2.613 -1.956
H 0.291 -2.906 -0.008
H -2.128 -0.337 -0.050
C 0.478 0.909 0.456
N 0.078 -1.937 0.179
H -2.309 1.531 1.302
F 1.319 -0.812 -3.055
C 0.883 -1.422 1.287
H -0.200 2.604 1.665
C -0.332 2.187 0.667
F 2.478 -0.713 -1.242
C 0.127 -1.165 -1.044
H 1.954 -1.380 1.058
SMILES: FC(F)(F)[C@H]1NCC[C@@H]2CCC[C@@H]21

17
C5H7FO3S
H 0.759 0.622 1.218
H 0.521 2.624 -3.036
S -0.344 2.188 -0.895
O -1.558 -0.143 -1.053
O 0.794 2.693 -0.103
H -0.281 -2.218 3.085
H -1.646 -1.033 -0.616
C -0.274 -1.337 1.149
C 0.452 -1.934 2.331
F 1.348 -1.049 2.884
C -0.636 0.495 -0.354
O -1.115 -2.048 0.587
H 0.989 -2.821 1.998
H 1.175 1.100 -2.366
H -0.495 1.152 -3.035
C 0.282 1.703 -2.511
C 0.028 0.006 0.719
SMILES: C[S@](=O)/C(O)=C/C(=O)CF

19
C9H10
H 1.790 -2.727 0.145
C 1.328 0.396 -1.314
H 2.369 -1.361 -1.924
C -0.679 -0.284 0.013
H -1.616 -0.549 -0.490
C 1.311 -1.794 -0.126
H -0.176 0.735 1.851
H -3.322 3.329 0.724
C -2.683 2.501 0.901
H -0.394 1.575 -1.140
C 0.080 -1.541 0.316
C -1.957 1.562 1.115
H 1.822 1.127 -1.941
C 2.086 -0.855 -0.996
C 0.095 0.646 -0.872
H -0.422 -2.271 0.941
C -1.080 0.414 1.331
H -1.587 -0.305 1.978
H 3.034 -0.600 -0.512
SMILES: C#CCC1C=CCC=C1

13
C2H8N2Si
H 0.578 -0.321 -2.209
C -0.434 0.630 0.935
H 1.577 0.848 1.104
H 0.789 2.246 0.806
H -1.393 -1.326 0.689
Si 0.458 -1.248 -1.069
H -1.098 1.113 -0.894
N 0.809 1.258 0.588
H 1.786 -1.454 -0.454
C -0.768 -0.603 0.180
H -0.796 0.728 1.952
N -1.490 0.684 -0.060
H -0.018 -2.555 -1.568
SMILES: N[C@H]1N[C@H]1[SiH3]

13
C2H8N2Si
N 0.873 0.397 -0.976
H 0.400 1.230 -1.317
N 1.856 -0.261 1.219
H -2.680 -0.836 0.655
C -0.119 -0.517 -0.319
H 0.182 -1.556 -0.408
C 0.787 0.329 0.486
H 0.358 1.186 0.990
H 2.228 -1.048 0.704
H 2.611 0.404 1.328
H -2.073 1.328 -0.238
H -2.491 -0.520 -1.718
Si -1.933 -0.135 -0.407
SMILES: N[C@H]1N[C@@H]1[SiH3]

25
C7H7F3N4O4
H -1.135 3.681 -1.224
H -3.537 -0.147 1.197
H -0.107 2.941 -2.482
N -0.802 0.368 0.815
C -1.351 1.359 0.003
H -1.814 2.447 -2.303
C -0.918 2.776 -1.784
O -2.466 1.800 0.095
O 3.049 -1.890 -0.720
C -2.933 -0.021 2.091
H 3.521 0.002 1.077
O -0.450 1.749 -0.901
N 2.586 -0.178 0.760
C -1.499 -0.357 1.819
C 2.590 -2.776 -1.662
H -3.265 -0.689 2.879
F 3.653 -3.420 -2.101
H -3.035 1.017 2.396
C 2.146 -1.084 -0.121
C 0.529 -0.037 0.601
N 0.853 -1.040 -0.266
O -0.897 -1.218 2.410
N 1.526 0.518 1.247
F 2.013 -2.157 -2.676
F 1.741 -3.644 -1.150
SMILES: COC(=O)N(C(C)=O)c1n[nH]c(OC(F)(F)F)n1